**Isomers (computed, gas phase, 298.15 K)**

C15H16O (±0.011 eV):

isomer: enthalpy above the lowest of these (eV)
C=C[C@H](C#CC)O/C=C/c1ccc(C)cc1: 0.009
C=C[C@H](C#CC)O/C=C\c1ccc(C)cc1: 0.000

C10H19NOS (±0.01 eV):

CCO[C@H]1SCC[C@@H]2CCCN[C@@H]21: 0.377
CCO[C@H]1SCC[C@H]2CCCN[C@H]21: 0.203
CCO[C@H]1SCC[C@H]2CCCN[C@@H]21: 0.062
CCO[C@H]1SCC[C@@H]2CCCN[C@H]21: 0.000

C13H13F3N6O2 (±0.015 eV):

C[C@](CNC(=O)c1ccccc1)(c1nnnn1/C=N\O)C(F)(F)F: 0.051
C[C@](CNC(=O)c1ccccc1)(c1nnnn1/C=N/O)C(F)(F)F: 0.000

C7H19N5O3S (±0.011 eV):

NC[C@H]1[C@@H](S(N)(=O)=O)C[C@H](NN)N1CCO: 0.280
NC[C@H]1[C@H](S(N)(=O)=O)C[C@H](NN)N1CCO: 0.187
NC[C@H]1[C@H](S(N)(=O)=O)C[C@@H](NN)N1CCO: 0.041
NC[C@H]1[C@@H](S(N)(=O)=O)C[C@@H](NN)N1CCO: 0.000

C7H14NO2P (±0.009 eV):

CC/C=N\OC(=O)CP(C)C: 0.039
CC/C=N/OC(=O)CP(C)C: 0.000

C9H10N2O3 (±0.03 eV):

NCCC(=O)c1cccc([N+](=O)[O-])c1: 3.646
CC[C@H](C(=O)O)C(=O)c1cccnn1: 1.552
CC(=O)[C@H](Nc1ccncc1)C(=O)O: 0.618
COC(=O)c1ccnc(NC(C)=O)c1: 0.154
CC(=O)C[C@H]1C(=O)NC(=O)[C@@H]1CC#N: 0.000

C12H15F3N2O4S2 (±0.014 eV):

NS(=O)(=O)c1ccnc(OC[C@H]2CCS[C@@H](OC(F)(F)F)C2)c1: 0.089
NS(=O)(=O)c1ccnc(OC[C@H]2CCS[C@H](OC(F)(F)F)C2)c1: 0.000

C6H12FNS (±0.008 eV):

CS[C@H]1CCC[C@@H](F)N1: 0.118
CS[C@H]1CCC[C@H](F)N1: 0.000